## Heats of reaction, computed (gas phase, 298.15 K, ±3 kJ/mol)

reaction                                                              type                                                heat of reaction (kJ/mol)
CC(=O)CCCC(C)(C)C + methane (C) → isobutane (CC(C)C) + CCCCC(C)=O     exchange of groups with methane                     18.2
CC(=O)CCCC(C)(C)C + methane (C) → CCC(C)(C)C + 2-butanone (CCC(C)=O)  exchange of groups with methane                     11.6
CC(=O)CCCC(F)(F)F + hydrogen cyanide (C#N) → CC(O)(C#N)CCCC(F)(F)F    addition of hydrogen cyanide to the carbonyl group  -40.7
CC(=O)CCCC(F)(F)F + hydrogen ([H][H]) → CC(O)CCCC(F)(F)F              hydrogenation of the C=O bond                       -55.7